Heats of reaction (calculated, isolated molecules, 298.15 K, machine-learned potential, ±1 kcal/mol)

reaction	reaction enthalpy (kcal/mol)	Gibbs energy of reaction (kcal/mol)
CP(C)c1ccc([N+](=O)[O-])c(Nc2cc(C(C)(C)C)c(F)cn2)c1 + C ⇌ CC + CC(C)c1cc(Nc2cc(P(C)C)ccc2[N+](=O)[O-])ncc1F	3.5	1.7
CP(C)c1ccc([N+](=O)[O-])c(Nc2cc(C(C)(C)C)c(F)cn2)c1 + O[N+](=O)[O-] ⇌ CP(C)c1ccc([N+](=O)[O-])c(Nc2cc(C(C)(C)C)c(F)c([N+](=O)[O-])n2)c1 + O	-24.9	-23.3
CP(C)c1ccc2ccccc2c1 + O[N+](=O)[O-] ⇌ CP(C)c1ccc2cccc([N+](=O)[O-])c2c1 + O	-27.1	-25.5
CP(C)c1ccc2ccccc2c1 + ClCl ⇌ CP(C)c1ccc2ccc(Cl)cc2c1 + Cl	-29.4	-28.9